# Heats of reaction (calculated, isolated molecules, 298.15 K, machine-learned potential, ±3 kJ/mol)

| reaction | ΔH (kJ/mol) | ΔG (kJ/mol) | log10 K |
| --- | --- | --- | --- |
| CC1(Cl)CCC([N+](=O)[O-])CCC1C(N)=O → CC1(Cl)CCC([N+](=O)[O-])CCC1C#N + O | 70 | 23 | -4.0 |
| CC1(Cl)C(Cl)CC([N+](=O)[O-])CCC1C#N + Cl → CC1(Cl)CCC([N+](=O)[O-])CCC1C#N + ClCl | 106 | 103 | -18.1 |
| C#N + CC1CCC([N+](=O)[O-])CCC1(C)Cl → CC1(Cl)CCC([N+](=O)[O-])CCC1C#N + C | -35 | -35 | 6.2 |
| CC1=CCC([N+](=O)[O-])CCC1C#N + Cl → CC1(Cl)CCC([N+](=O)[O-])CCC1C#N | -60 | -11 | 1.9 |
| CC1(O)CCC([N+](=O)[O-])CCC1C#N + Cl → CC1(Cl)CCC([N+](=O)[O-])CCC1C#N + O | -13 | -16 | 2.9 |
| CC1(Cl)CCC(N)CCC1C#N + 2 O → CC1(Cl)CCC([N+](=O)[O-])CCC1C#N + 3 [H][H] | 431 | 417 | -73.0 |
| C=C1CCC([N+](=O)[O-])CCC1C#N + Cl → CC1(Cl)CCC([N+](=O)[O-])CCC1C#N | -71 | -22 | 3.9 |
| CC1(Cl)CCC([N+](=O)[O-])CCC1(Cl)C#N + Cl → CC1(Cl)CCC([N+](=O)[O-])CCC1C#N + ClCl | 95 | 91 | -16.0 |
| COc1nc(Cl)c([N+](=O)[O-])o1 + O → COc1nc(Cl)co1 + O[N+](=O)[O-] | 89 | 84 | -14.7 |
| COc1nc(Cl)c(Cl)o1 + Cl → COc1nc(Cl)co1 + ClCl | 102 | 101 | -17.7 |
| ClCOc1nc(Cl)co1 + Cl → COc1nc(Cl)co1 + ClCl | 115 | 112 | -19.7 |